Conformers, computed (isolated molecules, atoms numbered as in the SMILES, hydrogens last, ±0.004 eV):

**N[C@H]1CCCCC[C@@H]1C(=O)NC1CCCCCC1**

conformer: shape | ΔE (eV)
1: H19-N1-C2-C3 58°; C7-C8-C9-O10 -1°; C8-C9-N11-C12 177°; C9-N11-C12-C13 -76°; hydrogen bond N11-H···N1 2.03 Å | 0.000
2: H19-N1-C2-C3 50°; C7-C8-C9-O10 -109°; C8-C9-N11-C12 -173°; C9-N11-C12-C13 -152° | 0.194
3: H19-N1-C2-C3 -57°; C7-C8-C9-O10 -6°; C8-C9-N11-C12 171°; C9-N11-C12-C13 160°; hydrogen bond N11-H···N1 1.99 Å | 0.199
4: H19-N1-C2-C3 166°; C7-C8-C9-O10 -75°; C8-C9-N11-C12 -174°; C9-N11-C12-C13 -154° | 0.203
5: H19-N1-C2-C3 50°; C7-C8-C9-O10 -116°; C8-C9-N11-C12 -174°; C9-N11-C12-C13 74° | 0.294

**N[C@H](CO[C@H]1CCCN[C@H](B(O)O)C1)n1cccn1**

1: H20-N1-C2-C3 64°; N1-C2-C3-O4 72°; C2-C3-O4-C5 -91°; C3-O4-C5-C6 162°; N9-C10-B11-O12 -18°; hydrogen bond O12-H···N9 2.15 Å | 0.000
2: H20-N1-C2-C3 -52°; N1-C2-C3-O4 174°; C2-C3-O4-C5 97°; C3-O4-C5-C6 81°; N9-C10-B11-O12 -160° | 0.037
3: H20-N1-C2-C3 -49°; N1-C2-C3-O4 62°; C2-C3-O4-C5 172°; C3-O4-C5-C6 63°; N9-C10-B11-O12 -161°; hydrogen bond N9-H···O13 2.25 Å | 0.241
4: H20-N1-C2-C3 67°; N1-C2-C3-O4 73°; C2-C3-O4-C5 -175°; C3-O4-C5-C6 81°; N9-C10-B11-O12 -157° | 0.284
5: H20-N1-C2-C3 -177°; N1-C2-C3-O4 -174°; C2-C3-O4-C5 -75°; C3-O4-C5-C6 153°; N9-C10-B11-O12 -176° | 0.338

**c1ccc(CCCc2cccnn2)nc1**

1: C3-C4-C5-C6 -120°; C4-C5-C6-C7 80°; C5-C6-C7-C8 -58°; C6-C7-C8-C9 -62° | 0.000
2: C3-C4-C5-C6 84°; C4-C5-C6-C7 67°; C5-C6-C7-C8 68°; C6-C7-C8-C9 -97° | 0.017
3: C3-C4-C5-C6 108°; C4-C5-C6-C7 -67°; C5-C6-C7-C8 -67°; C6-C7-C8-C9 -82° | 0.021
4: C3-C4-C5-C6 -128°; C4-C5-C6-C7 57°; C5-C6-C7-C8 57°; C6-C7-C8-C9 -118° | 0.054
5: C3-C4-C5-C6 -136°; C4-C5-C6-C7 63°; C5-C6-C7-C8 -173°; C6-C7-C8-C9 76° | 0.067

**CSC1=C[C@H]1c1ccc(Cl)cc1**

1: C1-S2-C3-C4 -177°; C4-C5-C6-C7 -146° | 0.000
2: C1-S2-C3-C4 -2°; C4-C5-C6-C7 -62° | 0.121

**N[C@H]([SiH3])C[N+](=O)[O-]**

1: H8-N1-C2-Si3 -169°; N1-C2-C4-N5 -56°; C2-C4-N5-O6 -43° | 0.000
2: H8-N1-C2-Si3 -176°; N1-C2-C4-N5 63°; C2-C4-N5-O6 -130° | 0.008
3: H8-N1-C2-Si3 -37°; N1-C2-C4-N5 66°; C2-C4-N5-O6 49° | 0.058
4: H8-N1-C2-Si3 47°; N1-C2-C4-N5 -60°; C2-C4-N5-O6 -52° | 0.063
5: H8-N1-C2-Si3 -174°; N1-C2-C4-N5 -177°; C2-C4-N5-O6 61° | 0.092

**COC/N=C/CC(C)C**

1: C1-O2-C3-N4 -180°; O2-C3-N4-C5 0°; N4-C5-C6-C7 -121°; C5-C6-C7-C8 -174° | 0.000
2: C1-O2-C3-N4 69°; O2-C3-N4-C5 127°; N4-C5-C6-C7 121°; C5-C6-C7-C8 -63° | 0.017
3: C1-O2-C3-N4 -179°; O2-C3-N4-C5 -1°; N4-C5-C6-C7 -111°; C5-C6-C7-C8 -63° | 0.024
4: C1-O2-C3-N4 67°; O2-C3-N4-C5 131°; N4-C5-C6-C7 -116°; C5-C6-C7-C8 65° | 0.024
5: C1-O2-C3-N4 -69°; O2-C3-N4-C5 -127°; N4-C5-C6-C7 -108°; C5-C6-C7-C8 -62° | 0.046